## Computed conformers of CC(=O)[C@@H]1C[C@@H]([N+](=O)[O-])CO1 (gas phase, atoms numbered as in the SMILES, hydrogens last, ±0.004 eV)

conformer: shape | energy above the lowest (eV)
1: C1-C2-C4-C5 -178°; C5-C6-N7-O8 -171° | 0.000
2: C1-C2-C4-C5 -171°; C5-C6-N7-O8 9° | 0.000
3: C1-C2-C4-C5 152°; C5-C6-N7-O8 42° | 0.013
4: C1-C2-C4-C5 178°; C5-C6-N7-O8 49° | 0.071